## Computed conformers (isolated molecules, atoms numbered as in the SMILES, hydrogens last, from a machine-learned potential, ±0.1 kcal/mol)

### CCO[C@H]1C[C@H]2CSC[C@@H]2N[C@@H]1Sc1ncc(NO)c(C)n1

conformer	shape	ΔE (kcal/mol)
1	C1-C2-O3-C4 180°; C2-O3-C4-C5 86°; N11-C12-S13-C14 72°; C12-S13-C14-N15 -5°; C16-C17-N18-O19 21°; O3 on C4 equatorial; C7 on C6 equatorial; C9 on C10 equatorial; S13 on C12 equatorial; hydrogen bond N11-H···N15 2.28 Å	0.00
2	C1-C2-O3-C4 175°; C2-O3-C4-C5 127°; N11-C12-S13-C14 151°; C12-S13-C14-N15 -27°; C16-C17-N18-O19 23°; O3 on C4 equatorial; C7 on C6 equatorial; C9 on C10 equatorial; S13 on C12 equatorial	1.13
3	C1-C2-O3-C4 176°; C2-O3-C4-C5 130°; N11-C12-S13-C14 -65°; C12-S13-C14-N15 -170°; C16-C17-N18-O19 21°; O3 on C4 equatorial; C7 on C6 equatorial; C9 on C10 equatorial; S13 on C12 equatorial; hydrogen bond N11-H···N22 2.19 Å	1.35
4	C1-C2-O3-C4 -75°; C2-O3-C4-C5 127°; N11-C12-S13-C14 -64°; C12-S13-C14-N15 -173°; C16-C17-N18-O19 21°; O3 on C4 equatorial; C7 on C6 equatorial; C9 on C10 equatorial; S13 on C12 equatorial; hydrogen bond N11-H···N22 2.19 Å	1.95
5	C1-C2-O3-C4 -178°; C2-O3-C4-C5 93°; N11-C12-S13-C14 77°; C12-S13-C14-N15 14°; C16-C17-N18-O19 -21°; O3 on C4 equatorial; C7 on C6 equatorial; C9 on C10 equatorial; S13 on C12 equatorial	2.77

### CCO[C@H]1C[C@@H]2CSC[C@H]2N[C@H]1Sc1ncc(NO)c(C)n1

conformer	shape	ΔE (kcal/mol)
1	C1-C2-O3-C4 -179°; C2-O3-C4-C5 86°; N11-C12-S13-C14 -81°; C12-S13-C14-N15 171°; C16-C17-N18-O19 23°; O3 on C4 axial; C7 on C6 equatorial; C9 on C10 equatorial; S13 on C12 equatorial	0.00
2	C1-C2-O3-C4 180°; C2-O3-C4-C5 103°; N11-C12-S13-C14 -161°; C12-S13-C14-N15 -178°; C16-C17-N18-O19 111°; O3 on C4 axial; C7 on C6 equatorial; C9 on C10 equatorial; S13 on C12 equatorial	1.29
3	C1-C2-O3-C4 79°; C2-O3-C4-C5 98°; N11-C12-S13-C14 -164°; C12-S13-C14-N15 -176°; C16-C17-N18-O19 -23°; O3 on C4 axial; C7 on C6 equatorial; C9 on C10 equatorial; S13 on C12 equatorial	1.44
4	C1-C2-O3-C4 -169°; C2-O3-C4-C5 171°; N11-C12-S13-C14 -62°; C12-S13-C14-N15 2°; C16-C17-N18-O19 21°; hydrogen bond N11-H···N15 2.24 Å	3.63
5	C1-C2-O3-C4 -178°; C2-O3-C4-C5 103°; N11-C12-S13-C14 62°; C12-S13-C14-N15 146°; C16-C17-N18-O19 24°; O3 on C4 axial; C7 on C6 equatorial; C9 on C10 equatorial; S13 on C12 equatorial; hydrogen bond N11-H···N22 2.11 Å	4.53

### CCO[C@H]1C[C@@H]2N[C@]2([Si](C)(C)C)C1

conformer	shape	ΔE (kcal/mol)
1	C1-C2-O3-C4 -177°; C2-O3-C4-C5 170°; N7-C8-Si9-C10 -90°	0.00
2	C1-C2-O3-C4 177°; C2-O3-C4-C5 72°; N7-C8-Si9-C10 160°	0.01
3	C1-C2-O3-C4 79°; C2-O3-C4-C5 76°; N7-C8-Si9-C10 30°	1.38
4	C1-C2-O3-C4 69°; C2-O3-C4-C5 144°; N7-C8-Si9-C10 29°	1.54

### CCO[C@H]1C[C@H]2NCC[C@@H](C)[C@H]2C[C@H]1C(C)C

conformer	shape	ΔE (kcal/mol)
1	C1-C2-O3-C4 172°; C2-O3-C4-C5 67°; C13-C14-C15-C16 170°; O3 on C4 axial; N7 on C6 axial; C10 on C12 equatorial; C15 on C14 equatorial; C5 on C6 equatorial; C11 on C10 equatorial; C13 on C12 axial	0.00
2	C1-C2-O3-C4 177°; C2-O3-C4-C5 71°; C13-C14-C15-C16 169°; O3 on C4 axial; N7 on C6 axial; C10 on C12 equatorial; C15 on C14 equatorial; C5 on C6 equatorial; C11 on C10 equatorial; C13 on C12 axial	0.05
3	C1-C2-O3-C4 174°; C2-O3-C4-C5 69°; C13-C14-C15-C16 -84°; O3 on C4 axial; N7 on C6 axial; C10 on C12 equatorial; C15 on C14 equatorial; C5 on C6 equatorial; C11 on C10 equatorial; C13 on C12 axial	1.21
4	C1-C2-O3-C4 86°; C2-O3-C4-C5 84°; C13-C14-C15-C16 -82°; O3 on C4 axial; N7 on C6 axial; C10 on C12 equatorial; C15 on C14 equatorial; C5 on C6 equatorial; C11 on C10 equatorial; C13 on C12 axial	2.49
5	C1-C2-O3-C4 175°; C2-O3-C4-C5 157°; C13-C14-C15-C16 68°	4.93

### CCO[C@H]1C[C@H]2NCC[C@H](NC)[C@H]2N[C@@H](F)[C@H]1C(C)(C)C

conformer	shape	ΔE (kcal/mol)
1	C1-C2-O3-C4 175°; C2-O3-C4-C5 77°; C9-C10-N11-C12 157°; C15-C17-C18-C19 -39°; hydrogen bond N7-H···O3 2.16 Å	0.00
2	C1-C2-O3-C4 84°; C2-O3-C4-C5 85°; C9-C10-N11-C12 67°; C15-C17-C18-C19 37°; C5 on C6 equatorial; N11 on C10 axial; N14 on C13 axial	0.32
3	C1-C2-O3-C4 -179°; C2-O3-C4-C5 147°; C9-C10-N11-C12 72°; C15-C17-C18-C19 -35°; C5 on C6 axial; N11 on C10 equatorial; N14 on C13 equatorial	0.46
4	C1-C2-O3-C4 84°; C2-O3-C4-C5 88°; C9-C10-N11-C12 170°; C15-C17-C18-C19 -81°; C5 on C6 equatorial; N11 on C10 axial; N14 on C13 axial	1.28
5	C1-C2-O3-C4 79°; C2-O3-C4-C5 71°; C9-C10-N11-C12 157°; C15-C17-C18-C19 -39°; hydrogen bond N7-H···O3 2.18 Å	2.45

### CCO[C@H]1C[C@H]2NCC[C@@H](NC)[C@H]2N[C@@H](F)[C@@H]1C(C)(C)C

conformer	shape	ΔE (kcal/mol)
1	C1-C2-O3-C4 180°; C2-O3-C4-C5 81°; C9-C10-N11-C12 -57°; C15-C17-C18-C19 151°; C5 on C6 equatorial; N11 on C10 equatorial; N14 on C13 axial	0.00
2	C1-C2-O3-C4 180°; C2-O3-C4-C5 81°; C9-C10-N11-C12 -170°; C15-C17-C18-C19 151°; C5 on C6 equatorial; N11 on C10 equatorial; N14 on C13 axial	0.15
3	C1-C2-O3-C4 179°; C2-O3-C4-C5 -56°; C9-C10-N11-C12 -168°; C15-C17-C18-C19 155°; C5 on C6 equatorial; N11 on C10 equatorial; N14 on C13 axial	2.12
4	C1-C2-O3-C4 -73°; C2-O3-C4-C5 95°; C9-C10-N11-C12 -58°; C15-C17-C18-C19 37°; C5 on C6 equatorial; N11 on C10 equatorial; N14 on C13 axial	2.80